Computed bonds broken and formed (gas phase, 298.15 K, bond dissociation enthalpies in kJ/mol, machine-learned potential, ±2 kJ/mol):

CCCNC(=O)NCNC(C)=O + Br -> CC(=O)NCNC(=O)NCCCBr + [H][H]: ΔH 59 kJ/mol
  broken: C-H in CCCNC(=O)NCNC(C)=O 425, Br-H in Br 365
  formed: C-Br in CC(=O)NCNC(=O)NCCCBr 296, H-H in [H][H] 435